Computed positions (Å) and forces (meV/Å, ±9), one bond to hydrogen stretched or pressed. Atoms in the order of the SMILES, hydrogens last

molecule                  bond    relaxed length (Å)  length (Å)  force on H, away from its neighbour (meV/Å)  energy above the relaxed shape (meV)
CO[C@H](C=O)/C=C\NC(C)=O  C6–H17  1.081               1.297       -4223                                        560
C=CCC=C=C[C@H]1CO1        C6–H16  1.083               1.193       -2728                                        164
C=CC/C=C(\C)C(=O)OC       C1–H12  1.081               1.190       -2799                                        168
C=C/C=C(/C)C1CC1          C6–H16  1.084               1.193       -2681                                        162

## CO[C@H](C=O)/C=C\NC(C)=O

{"atoms": ["C", "O", "C", "C", "O", "C", "C", "N", "C", "C", "O", "H", "H", "H", "H", "H", "H", "H", "H", "H", "H", "H"],
 "positions": [[1.777, -2.665, -1.539], [0.421, -2.664, -1.133], [0.072, -1.497, -0.43], [-1.272, -1.764, 0.206], [-1.652, -1.172, 1.191], [-0.035, -0.292, -1.332], [-0.172, 0.964, -0.893], [-0.3, 1.306, 0.447], [-0.311, 2.623, 0.852], [-0.658, 2.833, 2.303], [-0.074, 3.537, 0.091], [2.44, -2.616, -0.671], [1.945, -3.596, -2.07], [1.998, -1.824, -2.2], [0.786, -1.3, 0.381], [-1.897, -2.516, -0.3], [-0.009, -0.519, -2.609], [-0.194, 1.81, -1.564], [-0.603, 0.595, 1.096], [-0.573, 1.923, 2.891], [-1.683, 3.196, 2.36], [-0.006, 3.6, 2.71]],
 "forces": [[-3.0, 51.0, 7.0], [13.0, -7.0, 46.0], [21.0, -96.0, -239.0], [-52.0, 14.0, 31.0], [17.0, -19.0, -32.0], [109.0, -689.0, -3766.0], [-13.0, 55.0, -215.0], [12.0, -28.0, -3.0], [5.0, -6.0, 20.0], [-10.0, 5.0, -11.0], [3.0, 2.0, -19.0], [-7.0, 0.0, -5.0], [5.0, -29.0, -12.0], [-9.0, -21.0, 23.0], [11.0, 37.0, -13.0], [4.0, 3.0, 0.0], [-105.0, 740.0, 4156.0], [-1.0, 4.0, 12.0], [-10.0, -7.0, 13.0], [-3.0, -14.0, 8.0], [6.0, -3.0, 2.0], [5.0, 7.0, -2.0]]}

## C=CCC=C=C[C@H]1CO1

{"atoms": ["C", "C", "C", "C", "C", "C", "C", "C", "O", "H", "H", "H", "H", "H", "H", "H", "H", "H", "H"],
 "positions": [[-2.913, -1.557, -2.556], [-2.224, -1.347, -1.437], [-1.421, -0.11, -1.161], [0.046, -0.431, -1.014], [0.73, -0.245, 0.085], [1.404, -0.033, 1.189], [2.111, 1.235, 1.465], [2.333, 1.685, 2.84], [3.397, 1.109, 2.085], [-2.94, -0.816, -3.345], [-3.47, -2.469, -2.713], [-2.208, -2.109, -0.666], [-1.77, 0.369, -0.245], [-1.558, 0.598, -1.981], [0.543, -0.871, -1.872], [1.48, -0.883, 2.022], [2.066, 1.981, 0.68], [1.969, 1.073, 3.655], [2.433, 2.743, 3.046]],
 "forces": [[-20.0, -17.0, -22.0], [22.0, 13.0, 9.0], [-8.0, 17.0, 26.0], [-12.0, -25.0, -32.0], [51.0, -59.0, 159.0], [117.0, -1792.0, 1684.0], [16.0, -84.0, 121.0], [-2.0, 16.0, -2.0], [12.0, 16.0, -16.0], [1.0, 7.0, -2.0], [2.0, 4.0, 2.0], [0.0, -7.0, 9.0], [4.0, -6.0, -15.0], [-4.0, 1.0, -7.0], [-1.0, 6.0, -1.0], [-166.0, 1946.0, -1904.0], [-8.0, -24.0, -12.0], [-12.0, -14.0, 9.0], [5.0, 2.0, -8.0]]}

## C=CC/C=C(\C)C(=O)OC

{"atoms": ["C", "C", "C", "C", "C", "C", "C", "O", "O", "C", "H", "H", "H", "H", "H", "H", "H", "H", "H", "H", "H", "H"],
 "positions": [[-0.062, -3.005, 0.098], [-1.254, -2.65, -0.379], [-1.735, -1.233, -0.553], [-0.846, -0.214, 0.082], [0.011, 0.597, -0.553], [0.254, 0.632, -2.031], [0.821, 1.578, 0.219], [1.579, 2.363, -0.299], [0.636, 1.515, 1.549], [1.408, 2.461, 2.292], [0.21, -4.046, 0.185], [0.738, -2.193, 0.44], [-1.953, -3.42, -0.684], [-2.73, -1.154, -0.105], [-1.873, -1.032, -1.616], [-0.895, -0.146, 1.161], [-0.242, -0.19, -2.539], [-0.092, 1.573, -2.457], [1.321, 0.572, -2.234], [1.133, 3.475, 2.016], [2.469, 2.318, 2.105], [1.174, 2.272, 3.334]],
 "forces": [[1701.0, 1776.0, 728.0], [103.0, 118.0, 41.0], [-27.0, 12.0, -26.0], [16.0, 22.0, -12.0], [-25.0, -20.0, -13.0], [-2.0, 5.0, -1.0], [-22.0, -12.0, 14.0], [23.0, 24.0, -20.0], [1.0, 0.0, 11.0], [9.0, -8.0, 27.0], [87.0, 20.0, 35.0], [-1881.0, -1910.0, -804.0], [13.0, -25.0, 6.0], [-1.0, -3.0, 3.0], [6.0, -6.0, 14.0], [-2.0, -2.0, 17.0], [-3.0, 4.0, 7.0], [0.0, 0.0, -1.0], [14.0, -3.0, -1.0], [-1.0, 9.0, -11.0], [-3.0, -1.0, -5.0], [-4.0, -1.0, -9.0]]}

## C=C/C=C(/C)C1CC1

{"atoms": ["C", "C", "C", "C", "C", "C", "C", "C", "H", "H", "H", "H", "H", "H", "H", "H", "H", "H", "H", "H"],
 "positions": [[3.295, -0.241, -0.136], [1.965, -0.338, -0.265], [1.043, 0.017, 0.8], [-0.299, -0.061, 0.754], [-1.131, 0.258, 1.961], [-1.059, -0.51, -0.448], [-0.839, 0.098, -1.805], [-2.1, 0.4, -1.046], [3.961, -0.525, -0.938], [3.743, 0.12, 0.779], [1.547, -0.712, -1.19], [1.501, 0.356, 1.725], [-0.51, 0.529, 2.813], [-1.744, -0.602, 2.239], [-1.818, 1.079, 1.756], [-1.353, -1.666, -0.442], [-0.903, -0.546, -2.669], [-0.107, 0.889, -1.876], [-3.024, -0.038, -1.391], [-2.193, 1.39, -0.624]],
 "forces": [[46.0, -18.0, -33.0], [-39.0, -11.0, -16.0], [15.0, 12.0, -7.0], [-63.0, -94.0, 0.0], [13.0, -7.0, -5.0], [-594.0, -2383.0, 13.0], [7.0, -63.0, 8.0], [-48.0, -59.0, -8.0], [-19.0, 7.0, 14.0], [3.0, 12.0, 16.0], [8.0, 1.0, 20.0], [-5.0, -1.0, -12.0], [1.0, -1.0, -1.0], [2.0, -12.0, -3.0], [-14.0, 14.0, -1.0], [662.0, 2598.0, 1.0], [0.0, 2.0, -6.0], [7.0, -3.0, 4.0], [14.0, 14.0, 3.0], [5.0, -5.0, 13.0]]}